**Calculated conformers of CO[SiH2]OCOc1ccccc1 (gas phase, atoms numbered as in the SMILES, hydrogens last, ±0.4 kJ/mol)**

conformer: shape, ΔE (kJ/mol)
1: C1-O2-Si3-O4 76°; O2-Si3-O4-C5 -90°; Si3-O4-C5-O6 61°; O4-C5-O6-C7 76°; C5-O6-C7-C8 166°, 0.00
2: C1-O2-Si3-O4 -67°; O2-Si3-O4-C5 -77°; Si3-O4-C5-O6 54°; O4-C5-O6-C7 69°; C5-O6-C7-C8 1°, 1.20
3: C1-O2-Si3-O4 -61°; O2-Si3-O4-C5 -71°; Si3-O4-C5-O6 70°; O4-C5-O6-C7 70°; C5-O6-C7-C8 177°, 1.97
4: C1-O2-Si3-O4 64°; O2-Si3-O4-C5 63°; Si3-O4-C5-O6 78°; O4-C5-O6-C7 75°; C5-O6-C7-C8 167°, 7.13
5: C1-O2-Si3-O4 67°; O2-Si3-O4-C5 162°; Si3-O4-C5-O6 49°; O4-C5-O6-C7 72°; C5-O6-C7-C8 -6°, 8.78